## Conformers (computed, gas phase, atoms numbered as in the SMILES, hydrogens last, ±0.004 eV)

### NC(=O)[C@H]1C=C(F)C1

{"conformer": "1", "shape": "H9-N1-C2-O3 178°; N1-C2-C4-C5 -22°", "delta_e_ev": 0.000}
{"conformer": "2", "shape": "H9-N1-C2-O3 174°; N1-C2-C4-C5 104°", "delta_e_ev": 0.041}

### NC(=O)[C@H]1C=C(O)C1

{"conformer": "1", "shape": "H9-N1-C2-O3 175°; N1-C2-C4-C5 -20°; C5-C6-O7-H13 -2°", "delta_e_ev": 0.000}
{"conformer": "2", "shape": "H9-N1-C2-O3 2°; N1-C2-C4-C5 -19°; C5-C6-O7-H13 180°", "delta_e_ev": 0.022}
{"conformer": "3", "shape": "H9-N1-C2-O3 177°; N1-C2-C4-C5 99°; C5-C6-O7-H13 2°", "delta_e_ev": 0.049}
{"conformer": "4", "shape": "H9-N1-C2-O3 172°; N1-C2-C4-C5 95°; C5-C6-O7-H13 175°", "delta_e_ev": 0.069}

### NC(=O)[C@H]1C=C(c2ccc([N+](=O)[O-])cc2)C1

{"conformer": "1", "shape": "H17-N1-C2-O3 174°; N1-C2-C4-C5 -20°; C5-C6-C7-C8 178°; C9-C10-N11-O12 -180°", "delta_e_ev": 0.000}
{"conformer": "2", "shape": "H17-N1-C2-O3 -3°; N1-C2-C4-C5 102°; C5-C6-C7-C8 180°; C9-C10-N11-O12 -1°", "delta_e_ev": 0.018}
{"conformer": "3", "shape": "H17-N1-C2-O3 179°; N1-C2-C4-C5 97°; C5-C6-C7-C8 176°; C9-C10-N11-O12 0°", "delta_e_ev": 0.018}